## Calculated enthalpies of isomers of C5H11NS (gas phase, 298.15 K, from a machine-learned potential, ±0.17 kcal/mol)

isomer	ΔH relative to the lowest isomer listed (kcal/mol)
NC[C@@H]1CC[C@H]1S	0.0
NC[C@@H]1CC[C@@H]1S	0.8